Calculated enthalpies of homolysis (isolated molecules, 298.15 K, some bonds left out, machine-learned potential, ±0.5 kcal/mol)

COCC(C)=CCN:

bond	radicals formed	enthalpy of homolysis (kcal/mol)
C-O	[CH3] + CC(=CCN)C[O]	83.6
C-O	C[O] + [CH2]C(C)=CCN	71.4
C-C	[CH2]OC + C[C]=CCN	94.2
C-C	COC[C]=CCN + [CH3]	99.9
C-C	[CH]=C(C)COC + [CH2]N	92.7
C-N	[CH2]C=C(C)COC + [NH2]	69.5
C-H	[CH2]OCC(C)=CCN + [H]	96.0
C-H	CO[CH]C(C)=CCN + [H]	82.2
C-H	[CH2]C(=CCN)COC + [H]	88.4
C-H	COCC(C)=[C]CN + [H]	108.4
N-H	COCC(C)=CC[NH] + [H]	100.2

COCC=C(C)C=O:

bond	radicals formed	enthalpy of homolysis (kcal/mol)
C-O	[CH3] + CC(C=O)=CC[O]	84.4
C-C	[CH2]OC + [CH]=C(C)C=O	97.8
C-C	COCC=[C]C=O + [CH3]	105.1
C-C	C[C]=CCOC + [CH]=O	95.5
C-H	[CH2]OCC=C(C)C=O + [H]	96.7
C-H	CO[CH]C=C(C)C=O + [H]	75.5
C-H	COC[C]=C(C)C=O + [H]	110.4
C-H	[CH2]C(C=O)=CCOC + [H]	89.3
C-H	COCC=C(C)[C]=O + [H]	91.1